## Conformers, calculated (isolated molecules, atoms numbered as in the SMILES, hydrogens last, from a machine-learned potential, ±0.4 kJ/mol)

### c1ccc(O[C@H]2ON[C@H]3CCCO[C@@H]23)cc1

conformer,shape,relative energy (kJ/mol)
1,C3-C4-O5-C6 -20°; C4-O5-C6-O7 79°,0.0
2,C3-C4-O5-C6 163°; C4-O5-C6-O7 78°,0.0
3,C3-C4-O5-C6 -157°; C4-O5-C6-O7 146°,6.0
4,C3-C4-O5-C6 -111°; C4-O5-C6-O7 -45°,13.0

### c1ccc(O[C@H]2ON[C@@H]3CCCO[C@H]23)cc1

conformer,shape,relative energy (kJ/mol)
1,C3-C4-O5-C6 167°; C4-O5-C6-O7 73°; N8 on C9 axial; C6 on C14 equatorial,0.0
2,C3-C4-O5-C6 167°; C4-O5-C6-O7 75°,5.7
3,C3-C4-O5-C6 7°; C4-O5-C6-O7 162°; N8 on C9 axial; C6 on C14 equatorial,7.2
4,C3-C4-O5-C6 -109°; C4-O5-C6-O7 -67°; N8 on C9 axial; C6 on C14 equatorial,10.5
5,C3-C4-O5-C6 1°; C4-O5-C6-O7 169°,11.1